Computed conformers (gas phase, atoms numbered as in the SMILES, hydrogens last, ±0.1 kcal/mol)

O=C(O)/C(=N/O)[C@@H]1CCCN[C@@H]1NCc1ccncn1:

conformer,shape,ΔE (kcal/mol)
1,O1-C2-O3-H21 171°; O1-C2-C4-N5 62°; C4-N5-O6-H22 -178°; C2-C4-C7-C8 91°; N11-C12-N13-C14 62°; C4 on C7 axial; N13 on C12 equatorial; hydrogen bond O3-H···N13 1.74 Å,0.00
2,O1-C2-O3-H21 -176°; O1-C2-C4-N5 171°; C4-N5-O6-H22 34°; C2-C4-C7-C8 -65°; N11-C12-N13-C14 172°; C4 on C7 axial; N13 on C12 equatorial; hydrogen bond O3-H···N5 1.93 Å; hydrogen bond O6-H···N13 1.69 Å; hydrogen bond N11-H···O6 2.20 Å,2.06
3,O1-C2-O3-H21 167°; O1-C2-C4-N5 57°; C4-N5-O6-H22 176°; C2-C4-C7-C8 41°; N11-C12-N13-C14 102°; C4 on C7 axial; N13 on C12 equatorial; hydrogen bond O3-H···N11 1.72 Å; hydrogen bond N13-H···O6 2.20 Å,2.14
4,O1-C2-O3-H21 -3°; O1-C2-C4-N5 171°; C4-N5-O6-H22 177°; C2-C4-C7-C8 -150°; N11-C12-N13-C14 98°; C4 on C7 equatorial; N13 on C12 axial; hydrogen bond N13-H···O6 2.23 Å,2.41
5,O1-C2-O3-H21 18°; O1-C2-C4-N5 108°; C4-N5-O6-H22 -180°; C2-C4-C7-C8 79°; N11-C12-N13-C14 108°; C4 on C7 equatorial; N13 on C12 axial; hydrogen bond O3-H···N20 1.88 Å; hydrogen bond N13-H···O1 2.21 Å,3.11

O=C(O)/C(=N/O)[C@@H]1CCCN[C@H]1NCc1ccncn1:

conformer,shape,ΔE (kcal/mol)
1,O1-C2-O3-H21 -179°; O1-C2-C4-N5 176°; C4-N5-O6-H22 -179°; C2-C4-C7-C8 63°; N11-C12-N13-C14 -79°; C4 on C7 equatorial; N13 on C12 equatorial; hydrogen bond O3-H···N5 1.98 Å,0.00
2,O1-C2-O3-H21 -179°; O1-C2-C4-N5 179°; C4-N5-O6-H22 179°; C2-C4-C7-C8 -120°; N11-C12-N13-C14 64°; C4 on C7 equatorial; N13 on C12 equatorial; hydrogen bond O3-H···N5 1.99 Å; hydrogen bond N13-H···N20 2.13 Å,2.48
3,O1-C2-O3-H21 -2°; O1-C2-C4-N5 148°; C4-N5-O6-H22 -174°; C2-C4-C7-C8 87°; N11-C12-N13-C14 53°; C4 on C7 equatorial; N13 on C12 equatorial,3.54
4,O1-C2-O3-H21 0°; O1-C2-C4-N5 -174°; C4-N5-O6-H22 180°; C2-C4-C7-C8 -119°; N11-C12-N13-C14 -87°; C4 on C7 equatorial; N13 on C12 equatorial,5.88

O=C(O)/C(=N\O)[C@@H]1CCCN[C@@H]1NCc1ccncn1:

conformer,shape,ΔE (kcal/mol)
1,O1-C2-O3-H21 169°; O1-C2-C4-N5 82°; C4-N5-O6-H22 -180°; C2-C4-C7-C8 75°; N11-C12-N13-C14 68°; C4 on C7 axial; N13 on C12 equatorial; hydrogen bond O3-H···N13 1.83 Å,0.00
2,O1-C2-O3-H21 169°; O1-C2-C4-N5 82°; C4-N5-O6-H22 180°; C2-C4-C7-C8 76°; N11-C12-N13-C14 64°; C4 on C7 axial; N13 on C12 equatorial; hydrogen bond O3-H···N13 1.83 Å,0.70
3,O1-C2-O3-H21 3°; O1-C2-C4-N5 -104°; C4-N5-O6-H22 179°; C2-C4-C7-C8 50°; N11-C12-N13-C14 70°; C4 on C7 axial; N13 on C12 equatorial; hydrogen bond N11-H···O1 2.24 Å,3.92
4,O1-C2-O3-H21 158°; O1-C2-C4-N5 59°; C4-N5-O6-H22 -177°; C2-C4-C7-C8 46°; N11-C12-N13-C14 -44°; C4 on C7 axial; N13 on C12 equatorial; hydrogen bond O3-H···N11 1.73 Å; hydrogen bond N13-H···N20 2.16 Å,4.79
5,O1-C2-O3-H21 -2°; O1-C2-C4-N5 123°; C4-N5-O6-H22 -179°; C2-C4-C7-C8 -128°; N11-C12-N13-C14 75°; C4 on C7 axial; N13 on C12 equatorial; hydrogen bond N13-H···O1 2.24 Å,5.57